# Electron affinities of radicals, calculated (gas phase, 298.15 K, ±0.5 kcal/mol)

| radical | anion | electron affinity (kcal/mol) |
| --- | --- | --- |
| CS[C](N)C(=O)OCN(C)C | CS[C-](N)C(=O)OCN(C)C | 36.1 |